**Computed conformers of C=CN1CCC[C@@H]1NC (isolated molecules, atoms numbered as in the SMILES, hydrogens last, machine-learned potential, ±0.004 eV)**

conformer: shape | ΔE (eV)
1: C1-C2-N3-C4 11°; C6-C7-N8-C9 -64° | 0.000
2: C1-C2-N3-C4 12°; C6-C7-N8-C9 85° | 0.005
3: C1-C2-N3-C4 12°; C6-C7-N8-C9 -72° | 0.031
4: C1-C2-N3-C4 14°; C6-C7-N8-C9 66° | 0.034
5: C1-C2-N3-C4 -164°; C6-C7-N8-C9 -76° | 0.048